## Proton affinities, calculated (isolated molecules, 298.15 K, from a machine-learned potential, ±2 kJ/mol)

### OCc1nccnc1Br

ion formed,atom,proton affinity (kJ/mol)
OCc1[nH+]ccnc1Br,N,895
OCc1ncc[nH+]c1Br,N,857

### OCc1nccnn1

ion formed,atom,proton affinity (kJ/mol)
OCc1nccn[nH+]1,N,905
OCc1nncc[nH+]1,N,865
OCc1ncc[nH+]n1,N,856